Bond strengths, computed (gas phase, 298.15 K, from a machine-learned potential, ±0.02 eV):

CS(=O)(=O)CCCl:

bond: radicals formed; bond dissociation enthalpy (eV)
C-S: methyl radical, [CH3] + O=[S](=O)CCCl; 3.128
C-S: C[S](=O)=O + [CH2]CCl; 3.044
C-C: [CH2]S(C)(=O)=O + [CH2]Cl; 3.911
C-Cl: [CH2]CS(C)(=O)=O + chlorine atom, [Cl]; 3.571
C-H: [CH2]S(=O)(=O)CCCl + hydrogen atom, [H]; 4.533
C-H: CS(=O)(=O)[CH]CCl + hydrogen atom, [H]; 4.347
C-H: CS(=O)(=O)C[CH]Cl + hydrogen atom, [H]; 4.166

C[Si](C)(C)C1=CC(=O)OC1=O:

C-Si: methyl radical, [CH3] + C[Si](C)C1=CC(=O)OC1=O; 3.972
C-Si: C[Si](C)C + O=C1[C]=CC(=O)O1; 4.962
C-H: [CH2][Si](C)(C)C1=CC(=O)OC1=O + hydrogen atom, [H]; 4.399
C-H: C[Si](C)(C)C1=[C]C(=O)OC1=O + hydrogen atom, [H]; 5.080

CN(C)c1cscc1CN:

C-N: methyl radical, [CH3] + C[N]c1cscc1CN; 2.860
C-N: C[N]C + NCc1[c]csc1; 4.175
C-C: CN(C)c1[c]csc1 + [CH2]N; 4.198
C-N: [CH2]c1cscc1N(C)C + amino radical, [NH2]; 3.191
C-H: [CH2]N(C)c1cscc1CN + hydrogen atom, [H]; 4.009
C-H: CN(C)c1[c]scc1CN + hydrogen atom, [H]; 5.085
C-H: CN(C)c1cs[c]c1CN + hydrogen atom, [H]; 5.081
C-H: CN(C)c1cscc1[CH]N + hydrogen atom, [H]; 3.522
N-H: CN(C)c1cscc1C[NH] + hydrogen atom, [H]; 4.363

OCOC1CCCC1:

C-O: hydroxyl radical, [OH] + [CH2]OC1CCCC1; 4.246
C-O: [CH2]O + [O]C1CCCC1; 3.830
C-O: [O]CO + [CH]1CCCC1; 3.611
O-H: [O]COC1CCCC1 + hydrogen atom, [H]; 4.556
C-H: O[CH]OC1CCCC1 + hydrogen atom, [H]; 4.162
C-H: OCO[C]1CCCC1 + hydrogen atom, [H]; 4.152
C-H: OCOC1[CH]CCC1 + hydrogen atom, [H]; 4.248
C-H: OCOC1C[CH]CC1 + hydrogen atom, [H]; 4.190